**Enthalpies of isomers, computed (isolated molecules, 298.15 K)**

**C6H8F2O2Si (±0.5 kcal/mol)**

| isomer | relative enthalpy (kcal/mol) |
| --- | --- |
| FC(F)[SiH2]OCc1ccco1 | 9.9 |
| FC(F)CO[SiH2]c1ccco1 | 0.0 |

**C7H13NOS (±0.2 kcal/mol)**

| isomer | relative enthalpy (kcal/mol) |
| --- | --- |
| C1CC[C@H]2OCN[C@@H]2SC1 | 1.2 |
| C1CC[C@H]2OCN[C@H]2SC1 | 0.0 |

**C13H16O2S (±0.3 kcal/mol)**

| isomer | relative enthalpy (kcal/mol) |
| --- | --- |
| C=C[C@H](CC(=O)O)C[C@H](C=C)c1cccs1 | 0.3 |
| C=C[C@H](CC(=O)O)C[C@@H](C=C)c1cccs1 | 0.0 |

**C8H9F3O2 (±0.2 kcal/mol)**

| isomer | relative enthalpy (kcal/mol) |
| --- | --- |
| C=C(C)/C=C\[C@H](C=O)OC(F)(F)F | 3.1 |
| C=C(C)/C=C/[C@H](C=O)OC(F)(F)F | 0.0 |

**C9H10BNO5 (±0.3 kcal/mol)**

| isomer | relative enthalpy (kcal/mol) |
| --- | --- |
| O=[N+]([O-])c1ccc(CO/C=C/B(O)O)cc1 | 0.2 |
| O=[N+]([O-])c1ccc(CO/C=C\B(O)O)cc1 | 0.0 |

**C12H18N4O2S (±0.8 kcal/mol)**

| isomer | relative enthalpy (kcal/mol) |
| --- | --- |
| COc1nc(/N=N/[C@H]2CS[C@H]3CCCCC[C@H]23)no1 | 76.1 |
| CO[C@H]1SCN[C@H](CCc2cnccn2)[C@@H]1/C=N/O | 70.9 |
| C=C[C@H]1C[C@H]2NC[C@H]2C[C@@]1(N)S(=O)(=O)c1cn[nH]c1 | 67.6 |
| OCc1nncnc1OC[C@H]1CN[C@@H]2SCC[C@@H]2C1 | 43.6 |
| NS(=O)(=O)[C@H]1[C@H](CCc2ncncn2)C[C@H]2CC[C@H]21 | 27.6 |
| CS[C@H]1C[C@@H](NC(C)=O)CC[C@@H]1C(=O)n1cncn1 | 0.0 |

**C5H10FNO2 (±0.4 kcal/mol)**

| isomer | relative enthalpy (kcal/mol) |
| --- | --- |
| CO[C@H]1CN(F)CCO1 | 71.3 |
| O=N[C@H](CF)CCCO | 70.2 |
| COC/C(=N\CF)OC | 40.5 |
| N[C@](O)(CCF)[C@H]1CO1 | 34.7 |
| COCC(=N)OCCF | 33.3 |
| COCN(C)C(=O)CF | 24.5 |
| COCC(=O)N(C)CF | 21.9 |
| CN(C)C[C@H](F)C(=O)O | 12.3 |
| CC(=O)NCOCCF | 11.4 |
| O=CN(CF)CCCO | 8.8 |
| CC[C@H](N)C(=O)OCF | 4.4 |
| CC(=O)NC[C@H](O)CF | 0.0 |

**C5H6ClNO (±0.18 kcal/mol)**

| isomer | relative enthalpy (kcal/mol) |
| --- | --- |
| N#CC/C(O)=C\CCl | 1.7 |
| N#CC/C(O)=C/CCl | 0.0 |